Conformers of N#CCCOP(=O)(O)O (computed, isolated molecules, atoms numbered as in the SMILES, hydrogens last, ±0.4 kJ/mol)

conformer: shape | relative energy (kJ/mol)
1: C2-C3-C4-O5 -57°; C3-C4-O5-P6 105°; C4-O5-P6-O7 13°; O5-P6-O8-H14 177°; O5-P6-O9-H15 81°; hydrogen bond O9-H···N1 2.20 Å | 0.00
2: C2-C3-C4-O5 55°; C3-C4-O5-P6 -109°; C4-O5-P6-O7 -13°; O5-P6-O8-H14 -75°; O5-P6-O9-H15 -69°; hydrogen bond O9-H···N1 2.11 Å | 1.50
3: C2-C3-C4-O5 58°; C3-C4-O5-P6 -129°; C4-O5-P6-O7 -60°; O5-P6-O8-H14 39°; O5-P6-O9-H15 120°; hydrogen bond O8-H···N1 2.24 Å | 4.18
4: C2-C3-C4-O5 -61°; C3-C4-O5-P6 122°; C4-O5-P6-O7 -177°; O5-P6-O8-H14 116°; O5-P6-O9-H15 -60°; hydrogen bond O9-H···N1 2.26 Å | 5.18
5: C2-C3-C4-O5 59°; C3-C4-O5-P6 83°; C4-O5-P6-O7 -43°; O5-P6-O8-H14 -155°; O5-P6-O9-H15 87° | 5.22